Enthalpies of isomers (calculated, gas phase, 298.15 K)

C17H13N3O2S2 (±1 kcal/mol)

isomer                                      enthalpy above the lowest of these (kcal/mol)
O=Cc1cc(C=O)c(Sc2ncc(CNc3ccccc3)cn2)s1      0.0
CSc1c(C#Cc2ccccc2)cccc1S(=O)(=O)c1cn[nH]n1  49.5

C22H35N (±0.3 kcal/mol)

isomer                                                         enthalpy above the lowest of these (kcal/mol)
c1c[nH]c(C[C@@H]2[C@@H]3CCCCCC[C@H]3CC[C@@H]3CCCC[C@H]32)c1    0.0
c1c[nH]c(C[C@@H]2[C@@H]3CCCCCC[C@@H]3CC[C@H]3CCCC[C@H]32)c1    1.3
c1c[nH]c(C[C@@H]2[C@@H]3CCCCCC[C@@H]3CC[C@H]3CCCC[C@@H]32)c1   2.6
c1c[nH]c(C[C@@H]2[C@@H]3CCCCCC[C@@H]3CC[C@@H]3CCCC[C@@H]32)c1  6.9

C10H10F2O2 (±0.6 kcal/mol)

isomer                        enthalpy above the lowest of these (kcal/mol)
O=C(O)[C@@H](CCF)c1ccc(F)cc1  0.0
CC(=O)O[C@@H](c1ccccc1)C(F)F  1.7
O=C[C@@H](CC(F)F)Oc1ccccc1    24.6
C=C(CO/C=C/C(F)F)c1ccco1      58.1

C8H15OPS (±0.5 kcal/mol)

isomer                       enthalpy above the lowest of these (kcal/mol)
CS[C@@H]1CC[C@H](P(C)C)C1=O  0.0
C=C(C)CSC(=O)CP(C)C          5.8
CP(C)CSC(=O)CC1CC1           16.7
CP(C)CC(=S)OCC1CC1           28.2
C=CO[C@@H](/C=C/P(C)C)SC     39.1
C=C[C@@H](S/C=C/OC)P(C)C     41.3
C=C(CO/C=C\SC)P(C)C          41.4
C=C[C@@H](OC/C=C/S)P(C)C     43.0

C7H8OSSi (±0.5 kcal/mol)

isomer                 enthalpy above the lowest of these (kcal/mol)
C#CCO[SiH2]c1cccs1     0.0
O=C=C(C[SiH3])c1cccs1  5.5

C8H11FO2S (±0.5 kcal/mol)

isomer                        enthalpy above the lowest of these (kcal/mol)
O[C@@H](CCF)[C@@H](O)c1cccs1  0.0
C=C[C@@H](CF)S/C=C\OC(C)=O    18.6
CS(=O)(=O)/C=C/C=C/C=C/CF     35.1

C5H7F3O2S (±0.2 kcal/mol)

isomer                    enthalpy above the lowest of these (kcal/mol)
CS(=O)(=O)C/C=C/C(F)(F)F  0.0
CS(=O)(=O)C/C=C\C(F)(F)F  1.1

C13H11NO2S (±0.3 kcal/mol)

isomer                                      enthalpy above the lowest of these (kcal/mol)
C#C/C=C\S[C@@H](C=C)c1ccc([N+](=O)[O-])cc1  0.0
C#C/C=C/S[C@@H](C=C)c1ccc([N+](=O)[O-])cc1  0.7